Computed conformers of CC#C/C=C/C=C\c1ccc(C)cc1 (isolated molecules, atoms numbered as in the SMILES, hydrogens last, ±0.1 kcal/mol):

| conformer | shape | ΔE (kcal/mol) |
| --- | --- | --- |
| 1 | C4-C5-C6-C7 175°; C6-C7-C8-C9 143° | 0.00 |
| 2 | C4-C5-C6-C7 -175°; C6-C7-C8-C9 -143° | 0.00 |
| 3 | C4-C5-C6-C7 35°; C6-C7-C8-C9 44° | 4.27 |
| 4 | C4-C5-C6-C7 36°; C6-C7-C8-C9 -138° | 4.28 |